## Electron affinities of radicals (computed, isolated molecules, 298.15 K, ±2 kJ/mol)

radical: anion; electron affinity (kJ/mol)
[C]#Cc1cccc2ccc(SC)cc12: [C-]#Cc1cccc2ccc(SC)cc12; 318
[C]#Cc1cccc2ccc([N+](=O)[O-])cc12: [C-]#Cc1cccc2ccc([N+](=O)[O-])cc12; 352